Geometry (computed, isolated molecules, Å, at the energy minimum):

**C[C@](Br)(c1nccs1)N1CCCC1, C9H13BrN2S**

Rotational constants (GHz): 0.748, 0.463, 0.353

26
C[C@](Br)(c1nccs1)N1CCCC1
H 1.56 0.96 0.14
N 0.21 -0.60 -0.26
C -1.88 3.01 -0.35
H 1.43 -1.92 -2.36
H -2.30 3.53 -1.20
C 2.48 -0.73 -0.89
H -2.36 -0.70 1.86
H 3.01 -0.91 0.05
C 1.75 -2.00 -1.32
Br 0.49 -0.30 2.65
H -1.47 -2.10 1.27
H 3.20 -0.37 -1.62
C 1.34 0.25 -0.65
C -1.70 3.54 0.89
H 2.36 -2.90 -1.22
N -1.49 1.71 -0.50
H -2.43 -1.11 0.13
H 1.08 0.80 -1.56
C 0.55 -2.02 -0.39
C -1.01 1.25 0.63
H -1.93 4.54 1.23
C -1.80 -1.10 1.02
H 0.82 -2.42 0.59
H -0.29 -2.58 -0.79
S -1.00 2.38 1.93
C -0.61 -0.20 0.74

**C[C@H](Br)C(=O)c1nnc2nnn(C#N)c2n1, C7H4BrN7O**

Rotational constants (GHz): 0.840, 0.222, 0.209

20
C[C@H](Br)C(=O)c1nnc2nnn(C#N)c2n1
C -3.68 0.76 0.95
H -4.13 1.47 1.64
C 2.54 -0.44 0.55
N 0.51 -0.08 1.41
N 1.81 -0.21 1.63
N 3.91 -0.60 0.46
C -2.18 0.83 1.04
N 3.04 -0.79 -1.54
H -4.01 -0.25 1.22
C 1.97 -0.56 -0.72
C -1.49 -0.08 0.05
N 0.69 -0.46 -0.97
N 3.11 -1.15 -4.01
Br -1.53 2.62 0.58
C 0.02 -0.20 0.16
H -1.79 0.65 2.04
C 3.08 -0.98 -2.87
H -4.02 0.96 -0.06
N 4.21 -0.81 -0.76
O -2.07 -0.69 -0.81